Distorted molecules, calculated positions (Å), displacements from the relaxed shape (Å), forces (eV/Å, ±0.009) and work on the way back, half of force times distance (eV). Atoms in the order of the SMILES, hydrogens last

# O=C1[C@@H](OC(F)(F)F)CC[C@@H]1c1ccccc1

atom x y z dx dy dz Fx Fy Fz work
O1 0.949 -1.152 -1.635 0.010 0.001 -0.013 -0.887 0.776 0.834 0.009
C2 0.163 -0.342 -1.168 0.000 0.006 0.019 1.071 -1.351 -1.408 0.017
C3 -0.110 0.992 -1.840 0.019 -0.027 -0.027 -1.257 0.465 0.848 0.030
O4 -0.100 0.917 -3.240 -0.016 0.007 -0.009 0.561 -0.059 -0.306 0.003
C5 0.418 1.986 -3.894 0.005 0.011 -0.022 -0.250 -0.544 1.408 0.019
F6 1.671 2.256 -3.579 -0.020 0.047 -0.016 0.898 -0.321 0.252 0.019
F7 -0.239 3.093 -3.623 0.017 -0.010 -0.037 -0.931 1.001 0.264 0.018
F8 0.333 1.744 -5.148 0.006 -0.014 0.021 -0.035 -0.357 -1.890 0.017
C9 -1.466 1.408 -1.250 0.013 -0.003 -0.013 -0.138 -1.846 -0.129 -0.003
C10 -1.373 0.910 0.203 0.013 0.033 0.006 -1.119 -1.669 -0.819 0.037
C11 -0.733 -0.512 0.048 -0.005 -0.008 0.000 0.259 0.960 0.194 0.004
C12 -0.001 -1.005 1.269 0.012 0.025 0.011 -2.270 -1.839 -0.873 0.041
C13 -0.489 -2.184 1.854 -0.042 0.003 -0.044 4.592 1.005 3.528 0.173
C14 0.219 -2.709 3.029 0.009 -0.047 -0.001 -0.789 2.458 -2.243 0.060
C15 1.292 -1.973 3.538 -0.021 0.010 0.008 0.196 -0.028 -0.555 0.004
C16 1.785 -0.825 2.885 0.024 0.005 -0.007 -0.949 -0.323 0.057 0.012
C17 1.087 -0.367 1.760 -0.014 -0.009 -0.005 2.483 2.147 0.133 0.027
H18 0.632 1.667 -1.452 -0.020 -0.035 0.012 0.628 0.459 -0.029 0.014
H19 -2.266 0.878 -1.832 -0.007 -0.010 -0.041 0.585 0.346 0.619 0.016
H20 -1.665 2.431 -1.274 0.005 -0.048 0.019 -0.174 1.658 -0.331 0.043
H21 -0.722 1.530 0.791 0.021 0.005 -0.005 0.129 0.385 0.376 -0.001
H22 -2.380 0.796 0.656 -0.029 -0.028 -0.037 0.760 0.407 -0.024 0.016
H23 -1.502 -1.233 -0.260 -0.007 -0.007 -0.007 0.118 0.166 0.135 0.001
H24 -1.273 -2.700 1.495 0.031 0.023 -0.013 -2.606 -1.518 -1.336 0.049
H25 -0.141 -3.578 3.507 -0.001 -0.017 -0.008 -0.208 -0.788 0.431 -0.005
H26 1.803 -2.321 4.414 -0.023 0.029 0.007 0.131 -0.149 0.306 0.003
H27 2.641 -0.286 3.289 0.017 0.016 0.018 -0.267 -0.189 -0.225 0.006
H28 1.474 0.558 1.220 0.010 0.023 -0.053 -0.533 -1.255 0.785 0.038

Sum of the work: 0.671 eV. Energy above the relaxed shape: 0.663 eV

# CC#C/C=C/Cc1ccc(N)cc1

atom x y z dx dy dz Fx Fy Fz work
C1 -4.504 1.941 2.624 -0.001 0.006 0.061 -2.809 1.001 -3.873 0.114
C2 -3.271 1.558 2.068 -0.068 0.002 0.050 1.582 -0.464 -0.866 0.076
C3 -2.238 1.296 1.504 -0.116 0.047 -0.071 3.392 -1.212 -0.523 0.207
C4 -0.819 0.860 1.045 0.039 -0.011 0.013 -6.538 -1.620 -2.099 0.132
C5 0.254 1.388 1.465 -0.050 0.003 0.010 5.215 1.868 1.775 0.119
C6 1.670 0.988 0.879 0.012 -0.033 -0.035 -0.612 1.670 1.917 0.065
C7 1.613 0.007 -0.220 -0.025 0.011 -0.037 0.887 -2.500 5.372 0.124
C8 1.513 0.306 -1.472 0.002 -0.068 0.046 -0.638 6.387 -3.987 0.309
C9 1.386 -0.514 -2.512 -0.059 0.056 0.023 0.503 -3.465 -1.826 0.133
C10 1.478 -1.891 -2.231 -0.023 0.042 0.007 -0.371 -0.636 -1.955 0.016
N11 1.500 -2.876 -3.284 0.002 0.010 -0.022 -0.500 -3.494 3.390 0.055
C12 1.635 -2.303 -0.938 0.002 0.018 -0.034 -0.008 -0.026 2.792 0.048
C13 1.684 -1.343 0.116 -0.014 0.024 0.013 -0.215 -0.806 -1.442 0.018
H14 -5.321 1.284 2.171 -0.035 0.004 -0.013 0.897 0.750 0.754 0.019
H15 -4.508 1.825 3.639 -0.007 -0.042 -0.011 -0.266 0.229 2.627 0.018
H16 -4.741 2.988 2.206 0.013 0.030 -0.082 0.166 -1.322 1.281 0.071
H17 -0.790 0.094 0.201 0.071 -0.035 -0.041 -0.174 1.074 1.303 0.052
H18 0.301 2.159 2.282 0.015 0.033 0.035 -0.247 -0.836 -0.976 0.033
H19 2.120 1.950 0.580 -0.023 0.016 0.023 -0.121 -0.328 -0.256 0.004
H20 2.327 0.678 1.742 0.051 0.015 0.000 -0.734 -0.083 -0.879 0.019
H21 1.481 1.417 -1.698 0.023 -0.009 0.072 0.060 -1.254 0.121 -0.011
H22 1.393 -0.266 -3.563 0.038 -0.015 0.002 -0.243 0.602 0.148 0.009
H23 1.080 -3.882 -2.910 -0.095 -0.088 0.063 1.559 3.544 -1.178 0.267
H24 0.996 -2.682 -4.096 -0.032 -0.097 0.003 -0.914 0.829 -1.275 0.027
H25 1.683 -3.365 -0.657 -0.006 0.008 0.000 0.021 0.462 -0.385 -0.002
H26 1.738 -1.608 1.159 -0.055 0.082 0.026 0.112 -0.369 0.040 0.018

Sum of the work: 1.940 eV. Energy above the relaxed shape: 1.987 eV

# CC#C[C@@H](O)C(=O)Cc1cccs1

atom x y z dx dy dz Fx Fy Fz work
C1 -3.663 0.168 -0.916 0.000 0.000 0.000 0.006 0.009 0.009 0.000
C2 -2.400 0.673 -0.388 0.000 0.000 0.000 -0.003 0.031 -0.008 0.000
C3 -1.363 1.117 0.039 0.000 0.000 0.000 -0.011 0.029 -0.014 0.000
C4 -0.102 1.642 0.582 0.000 0.000 0.000 0.013 -0.044 -0.026 0.000
O5 -0.205 2.978 0.984 0.000 0.000 0.000 -0.004 0.005 0.007 0.000
C6 0.329 0.770 1.768 0.000 0.000 0.000 -0.347 -0.163 -0.096 0.000
O7 0.472 1.286 2.853 0.000 0.000 0.000 0.051 -0.050 0.013 0.000
C8 0.539 -0.710 1.535 0.000 0.000 0.000 -3.152 -1.463 -0.624 0.000
C9 1.407 -0.992 0.348 0.000 0.000 0.000 -0.392 -0.105 0.005 0.000
C10 1.025 -1.368 -0.909 0.000 0.000 0.000 0.030 -0.003 -0.081 0.000
C11 2.119 -1.477 -1.813 0.000 0.000 0.000 -0.027 0.014 0.031 0.000
C12 3.311 -1.175 -1.221 0.000 0.000 0.000 0.008 -0.001 -0.013 0.000
S13 3.111 -0.763 0.429 0.000 0.000 0.000 0.047 0.003 0.032 0.000
H14 -4.326 -0.135 -0.108 0.000 0.000 0.000 0.001 0.004 -0.010 0.000
H15 -3.495 -0.691 -1.563 0.000 0.000 0.000 0.000 -0.013 -0.006 0.000
H16 -4.163 0.938 -1.500 0.000 0.000 0.000 -0.006 -0.006 0.006 0.000
H17 0.672 1.551 -0.187 0.000 0.000 0.000 -0.008 0.009 0.004 0.000
H18 -0.082 2.969 1.944 0.000 0.000 0.000 0.008 0.005 -0.002 0.000
H19 0.947 -1.130 2.452 0.000 0.000 0.000 -0.226 -0.124 -0.010 0.000
H20 -0.737 -1.288 1.307 -0.294 -0.134 -0.052 3.992 1.862 0.741 0.731
H21 -0.007 -1.546 -1.176 0.000 0.000 0.000 0.024 0.000 0.030 0.000
H22 2.025 -1.766 -2.847 0.000 0.000 0.000 0.003 -0.005 0.001 0.000
H23 4.294 -1.184 -1.661 0.000 0.000 0.000 -0.004 0.007 0.015 0.000

Sum of the work: 0.731 eV. Energy above the relaxed shape: 0.992 eV

# C[Si](C)(C)[C@@H](N)CC(F)F

atom x y z dx dy dz Fx Fy Fz work
C1 1.999 -0.735 1.117 0.015 0.022 -0.007 -0.629 -0.692 0.456 0.014
Si2 0.270 -0.996 0.369 -0.024 0.005 0.007 1.570 0.031 0.018 0.019
C3 -0.949 -1.144 1.718 0.050 0.013 0.014 -2.214 -0.796 -1.492 0.071
C4 0.292 -2.508 -0.690 -0.003 0.029 0.012 0.578 -0.192 -0.291 0.005
C5 -0.118 0.442 -0.753 0.020 -0.038 -0.016 -1.470 1.569 1.204 0.054
N6 -1.422 0.349 -1.433 0.006 0.010 0.022 0.099 -0.536 -1.115 0.015
C7 -0.178 1.812 -0.011 -0.021 0.011 -0.037 1.749 -1.413 1.966 0.063
C8 -0.234 2.963 -0.901 0.017 -0.025 -0.009 -1.622 1.640 -1.222 0.029
F9 -0.354 4.154 -0.188 0.007 0.020 -0.027 0.039 -0.797 -0.192 0.005
F10 0.903 3.084 -1.614 0.005 -0.014 0.006 0.358 -0.087 -0.288 -0.001
H11 2.745 -0.601 0.347 0.003 0.004 -0.009 0.243 0.166 -0.193 -0.002
H12 2.001 0.116 1.799 -0.006 0.011 0.007 0.104 0.068 -0.106 0.000
H13 2.296 -1.619 1.717 0.022 0.013 0.009 -0.172 0.398 -0.325 0.001
H14 -1.014 -0.302 2.328 0.005 -0.030 -0.014 0.099 1.517 1.104 0.030
H15 -2.001 -1.284 1.314 -0.001 0.012 0.022 1.077 0.126 0.246 -0.003
H16 -0.796 -1.994 2.334 -0.007 0.023 -0.007 0.376 -0.844 0.606 0.013
H17 1.031 -2.460 -1.495 0.027 -0.016 0.032 -0.137 0.266 0.002 0.004
H18 -0.663 -2.723 -1.124 0.027 0.011 0.002 -0.664 -0.042 -0.378 0.010
H19 0.566 -3.391 -0.142 -0.016 0.022 -0.024 0.096 -0.400 0.523 0.011
H20 0.640 0.563 -1.489 0.002 0.007 0.017 0.648 -0.140 -0.813 0.007
H21 -2.177 0.076 -0.826 -0.017 0.006 -0.019 -0.029 -0.018 0.450 0.004
H22 -1.376 -0.382 -2.137 -0.007 0.023 0.001 -0.102 0.119 -0.037 -0.002
H23 -1.006 1.854 0.693 0.010 0.020 -0.008 -0.263 -0.076 -0.143 0.002
H24 0.744 1.913 0.636 0.000 -0.014 0.007 -0.774 0.060 -0.656 0.003
H25 -1.112 2.922 -1.610 -0.029 -0.019 -0.021 1.039 0.071 0.677 0.023

Sum of the work: 0.375 eV. Energy above the relaxed shape: 0.377 eV